A distorted molecule, calculated positions (Å) and forces (eV/Å, ±0.009). Atoms in the order of the SMILES, hydrogens last

## CC(C)/C=C/C=C\C=C/O

Energy above the relaxed shape: 0.51 eV

24
positions, forces
C 0.40 3.18 -1.24 -0.64 -0.96 -1.04
C -0.31 2.34 -0.20 0.04 0.77 0.47
C -1.64 2.94 0.16 -0.78 2.30 -0.11
C -0.51 0.98 -0.66 -1.01 -2.42 -1.78
C -0.08 -0.16 -0.09 1.50 1.00 1.66
C -0.26 -1.49 -0.57 -0.75 0.04 -0.39
C 0.17 -2.64 -0.01 -0.14 -1.42 -1.00
C 1.00 -2.78 1.12 1.02 1.86 2.16
C 1.48 -3.89 1.69 -2.41 -0.48 -3.60
O 1.24 -5.15 1.21 0.05 -0.02 0.08
H 1.33 2.71 -1.50 0.76 -0.06 -0.04
H -0.17 3.21 -2.17 -0.13 0.04 0.12
H 0.54 4.16 -0.90 0.33 1.27 0.44
H 0.33 2.34 0.68 0.04 -0.14 0.34
H -2.20 2.39 0.89 0.02 -0.23 0.29
H -2.30 3.08 -0.72 0.40 -0.37 0.20
H -1.52 4.01 0.53 0.01 -1.25 -0.17
H -1.13 0.82 -1.59 0.58 0.51 0.84
H 0.56 -0.04 0.82 -0.56 -0.14 -0.68
H -0.88 -1.56 -1.44 -0.20 -0.13 -0.43
H -0.10 -3.59 -0.54 0.06 1.01 0.34
H 1.31 -1.85 1.69 -0.42 -1.05 -0.89
H 2.06 -3.87 2.50 2.05 -0.10 2.89
H 0.69 -5.09 0.42 0.19 -0.02 0.29